# Reaction thermochemistry, computed (gas phase, 298.15 K, ±0.9 kcal/mol)

{"reaction": "COC(=O)c1cccc(C(=O)CC(N)=O)c1 + CO (methanol) → COC(=O)c1cccc(C(O)(CC(N)=O)OC)c1", "reaction_enthalpy_kcal_per_mol": -11.6, "gibbs_energy_of_reaction_kcal_per_mol": 1.8}
{"reaction": "C=CC1CCCC1Cl + O (water) → OCCC1CCCC1Cl", "reaction_enthalpy_kcal_per_mol": -9.2, "gibbs_energy_of_reaction_kcal_per_mol": 1.9}
{"reaction": "COC1CCC(C(C)=O)C(OC(C)=O)C1 + C#N (hydrogen cyanide) → COC1CCC(C(C)(O)C#N)C(OC(C)=O)C1", "reaction_enthalpy_kcal_per_mol": -9.0, "gibbs_energy_of_reaction_kcal_per_mol": 2.8}
{"reaction": "C=CCNC=CO + [H][H] (hydrogen) → CCCNC=CO", "reaction_enthalpy_kcal_per_mol": -30.1, "gibbs_energy_of_reaction_kcal_per_mol": -22.3}
{"reaction": "CC(=O)NC(Cl)Cc1ccc(C(F)(F)F)cc1 → CC(=O)NC=Cc1ccc(C(F)(F)F)cc1 + Cl (hydrogen chloride)", "reaction_enthalpy_kcal_per_mol": 11.2, "gibbs_energy_of_reaction_kcal_per_mol": -0.2}
{"reaction": "CSc1cccc2ccc(C)cc12 + O[N+](=O)[O-] (nitric acid) → CSc1c([N+](=O)[O-])ccc2ccc(C)cc12 + O (water)", "reaction_enthalpy_kcal_per_mol": -26.0, "gibbs_energy_of_reaction_kcal_per_mol": -24.7}